**Geometry and vibrations (calculated, isolated molecules, Å, at the energy minimum)**

CNc1ccc(NC)c([C@](N)(C=O)C(C)C)c1, C13H21N3O:

Frequencies (harmonic, cm-1): 30, 45, 69, 70, 95, 113, 145, 176, 179, 216, 227, 230, 252, 262, 271, 274, 309, 320, 330, 348, 357, 382, 394, 439, 450, 481, 489, 534, 556, 609, 620, 670, 729, 745, 766, 803, 824, 844, 859, 897, 935, 936, 942, 949, 976, 1014, 1058, 1076, 1097, 1113, 1132, 1151, 1153, 1160, 1182, 1189, 1197, 1208, 1228, 1280, 1309, 1315, 1338, 1347, 1370, 1377, 1406, 1414, 1428, 1435, 1466, 1470, 1494, 1494, 1499, 1505, 1506, 1514, 1519, 1522, 1533, 1534, 1573, 1635, 1662, 1675, 1770, 2963, 2983, 2990, 3030, 3036, 3071, 3076, 3082, 3102, 3112, 3115, 3124, 3130, 3134, 3168, 3207, 3210, 3486, 3501, 3561, 3601
Zero-point energy: 9.000 eV
Entropy at 298.15 K (vibrations below 60 cm^-1 counted as 60): 568.7 J/(mol K)
Rotational constants (GHz): 0.554, 0.400, 0.282

38
CNc1ccc(NC)c([C@](N)(C=O)C(C)C)c1
C 1.0650 1.4264 1.3418
H -2.4445 -3.5721 0.3661
H -0.6157 0.5890 -3.4533
H 3.0055 -0.4899 1.2048
H -2.6296 -0.7104 -3.0196
C -1.1047 -1.0582 -0.0306
H 1.8043 1.0963 3.3690
C -0.7435 0.1396 -2.4799
H 2.1622 0.7711 -1.2200
C 0.6528 -0.8955 2.1166
N -3.2542 -1.9611 -0.7752
H 1.3981 1.9819 0.4663
C 0.2390 0.3251 -1.4990
H -0.6777 1.5260 2.6599
H -1.2439 -1.5498 0.9205
C 2.0637 1.6629 2.4722
C 1.0384 -0.0673 0.8929
H -3.6220 -2.3618 -1.6219
C -1.8860 -0.6056 -2.2395
H 2.6578 1.9354 -3.1329
C 1.6806 1.4598 -3.1182
H -0.2901 -0.6229 2.6168
H 2.3206 -1.4031 0.0733
H -0.2483 3.0378 1.8818
H -4.2138 -3.4520 0.2907
C -3.2924 -2.8782 0.3439
C -0.3117 1.9608 1.7287
N 1.3685 1.1049 -1.7520
H -3.3036 -2.3257 1.2831
N 2.3706 -0.4498 0.4162
H 1.7014 0.5985 -3.7966
C -2.0833 -1.2303 -1.0100
O 1.3458 -1.7751 2.5691
H 2.0662 2.7183 2.7429
C 0.0349 -0.2753 -0.2380
H 3.0811 1.4000 2.1856
H -1.0488 1.7734 0.9497
H 0.9572 2.1770 -3.5057

CC(=O)[C@H]1CCC[C@H](C(C)(C)C)O1, C11H20O2:

Frequencies (harmonic, cm-1): 53, 56, 88, 120, 132, 174, 219, 231, 261, 262, 280, 288, 319, 339, 356, 396, 415, 433, 450, 489, 532, 549, 577, 681, 754, 791, 848, 877, 906, 921, 951, 955, 955, 962, 989, 1008, 1037, 1042, 1063, 1077, 1100, 1119, 1155, 1187, 1202, 1244, 1254, 1269, 1294, 1304, 1336, 1355, 1367, 1378, 1386, 1393, 1397, 1400, 1404, 1408, 1429, 1465, 1474, 1479, 1486, 1487, 1494, 1498, 1506, 1510, 1514, 1530, 1771, 2934, 3024, 3027, 3028, 3036, 3042, 3044, 3051, 3053, 3091, 3094, 3100, 3101, 3108, 3115, 3116, 3126, 3127, 3129, 3163
Zero-point energy: 8.055 eV
Entropy at 298.15 K (vibrations below 60 cm^-1 counted as 60): 487.4 J/(mol K)
Rotational constants (GHz): 1.222, 0.604, 0.494

33
CC(=O)[C@H]1CCC[C@H](C(C)(C)C)O1
C 0.5422 1.3991 0.8522
H 2.3833 0.3202 1.2580
C 0.1269 2.6577 0.0929
H -0.8095 1.8482 2.5073
C -2.2764 -1.1304 -0.1124
H -0.0584 -1.0330 -2.7412
H 2.5872 2.0614 1.0736
C 2.0487 1.1928 0.6928
C 0.2291 1.5674 2.3383
C -0.3337 -1.1408 -1.6873
H -2.1151 1.0166 -0.0492
H -0.9309 2.8804 0.2309
H 0.2120 -0.7146 0.8589
H 0.8575 2.3539 2.7572
H 0.3206 2.5497 -0.9727
H 2.3432 -1.6128 -1.7953
H 2.3783 -3.1921 -0.9491
C -1.8409 -1.2730 -1.5638
O 0.1660 0.0339 -1.0673
H 0.4314 0.6483 2.8919
H 0.6954 3.5123 0.4620
O -0.1314 -3.4442 -1.0500
H -2.1469 -2.2332 -1.9752
H 2.0907 -1.6766 -0.0673
H 2.3164 1.0505 -0.3521
C 0.4273 -2.3809 -1.2049
H -1.9581 0.2406 1.5278
H -3.3640 -1.1268 -0.0438
C -1.6981 0.1528 0.4732
C 1.9094 -2.2141 -0.9975
C -0.1850 0.1579 0.3138
H -1.9208 -1.9897 0.4605
H -2.2966 -0.4819 -2.1622

CC(=O)[C@H]1CCC[C@@H](C(C)(C)C)O1, C11H20O2:

Frequencies (harmonic, cm-1): 26, 46, 105, 118, 127, 163, 208, 234, 252, 261, 268, 284, 299, 332, 341, 371, 400, 446, 464, 508, 518, 556, 592, 598, 779, 815, 859, 875, 910, 936, 952, 952, 955, 962, 994, 1012, 1040, 1043, 1062, 1076, 1123, 1142, 1142, 1182, 1222, 1249, 1265, 1268, 1293, 1306, 1322, 1341, 1348, 1376, 1387, 1394, 1397, 1399, 1404, 1410, 1430, 1466, 1474, 1480, 1486, 1488, 1494, 1496, 1502, 1510, 1514, 1529, 1772, 2938, 2986, 3024, 3027, 3030, 3033, 3035, 3046, 3051, 3085, 3098, 3099, 3102, 3107, 3108, 3115, 3122, 3123, 3129, 3168
Zero-point energy: 8.045 eV
Entropy at 298.15 K (vibrations below 60 cm^-1 counted as 60): 490.0 J/(mol K)
Rotational constants (GHz): 1.272, 0.535, 0.432

33
CC(=O)[C@H]1CCC[C@@H](C(C)(C)C)O1
H 2.0199 -1.9084 0.0250
H -2.0008 -1.6488 -1.5150
H 0.0334 -1.3937 -3.0919
H 0.9403 -3.2981 0.0306
C -1.4069 1.8156 2.0805
H 0.2677 3.4972 0.7553
C 0.0870 -1.5642 -0.9233
H 0.6451 -1.9516 1.1361
C -1.3358 -2.1049 -0.7794
H 2.1467 2.7016 -0.7744
H 1.1876 2.1522 1.4370
C 0.6049 -1.9105 -2.3185
H 2.0928 0.2971 -0.2144
C -0.7560 1.6154 0.7225
C 1.1880 2.1857 -0.7193
C 0.0469 -0.0388 -0.7616
H 1.7693 0.5005 -1.9365
H 0.5072 -2.9826 -2.4917
H -1.9524 -0.1671 2.6363
O -0.4863 0.2406 0.5321
H -1.4721 1.9621 -0.0347
H 1.6561 -1.6508 -2.4377
H 0.5593 2.5919 -1.5171
C 1.3739 0.6868 -0.9382
H -1.8231 0.9919 3.9921
H -0.3702 0.3157 3.1933
O -1.8912 2.8942 2.3454
C -1.3910 0.6696 3.0504
H -0.6603 0.3531 -1.5109
C 0.9791 -2.2130 0.1332
H -1.7337 -1.9008 0.2124
H -1.3441 -3.1834 -0.9407
C 0.5186 2.4457 0.6231

C=Cc1cc(C#N)ccn1, C8H6N2:

Frequencies (harmonic, cm-1): 76, 130, 148, 205, 236, 380, 416, 442, 465, 550, 572, 618, 691, 750, 780, 860, 910, 912, 967, 993, 1004, 1013, 1051, 1130, 1171, 1254, 1278, 1328, 1334, 1399, 1461, 1511, 1596, 1636, 1682, 2287, 3161, 3175, 3181, 3206, 3222, 3262
Zero-point energy: 3.251 eV
Entropy at 298.15 K (vibrations below 60 cm^-1 counted as 60): 378.8 J/(mol K)
Rotational constants (GHz): 3.352, 0.844, 0.674

16
C=Cc1cc(C#N)ccn1
H -0.7395 -2.6154 1.8035
C -0.2302 -0.6077 0.0497
H 0.7844 1.2036 2.5566
N 0.8561 3.1899 -2.7365
C -0.0414 0.2618 -1.0252
C -0.9695 -2.8531 0.7753
C 0.4753 1.5303 -0.7806
H -1.3660 -3.8301 0.5447
N 0.0660 -0.2577 1.3114
C 0.5581 0.9586 1.5272
C -0.7672 -1.9536 -0.1897
C 0.6855 2.4489 -1.8637
H -0.9992 -2.1952 -1.2194
H -0.2893 -0.0456 -2.0307
H 1.1904 2.8699 0.7523
C 0.7865 1.8954 0.5252

C#CNC(=O)[C@]1(N(C)C)CCS[C@@H](C(C)C)O1, C12H20N2O2S:

Frequencies (harmonic, cm-1): 33, 46, 55, 67, 94, 104, 121, 133, 187, 206, 215, 226, 239, 248, 251, 264, 298, 312, 328, 365, 379, 390, 403, 419, 425, 435, 449, 491, 505, 536, 548, 587, 635, 676, 705, 752, 783, 851, 862, 897, 937, 940, 944, 974, 984, 1026, 1033, 1060, 1075, 1095, 1098, 1130, 1149, 1169, 1184, 1192, 1208, 1212, 1235, 1246, 1263, 1297, 1319, 1339, 1346, 1359, 1386, 1404, 1406, 1426, 1444, 1463, 1476, 1482, 1492, 1494, 1497, 1507, 1510, 1513, 1517, 1522, 1530, 1778, 2217, 2982, 2984, 2988, 3031, 3034, 3042, 3058, 3074, 3085, 3090, 3104, 3110, 3112, 3128, 3130, 3132, 3133, 3163, 3473, 3589
Zero-point energy: 8.483 eV
Entropy at 298.15 K (vibrations below 60 cm^-1 counted as 60): 583.5 J/(mol K)
Rotational constants (GHz): 0.499, 0.383, 0.302

37
C#CNC(=O)[C@]1(N(C)C)CCS[C@@H](C(C)C)O1
H -3.8014 0.3478 0.8490
N 0.5603 -0.2374 2.0736
H -2.7564 -2.5213 1.0307
H 1.3771 3.8381 -0.2508
C 2.3515 2.2319 -2.2056
C -3.0536 -0.0109 0.1437
C -0.7363 -0.7917 0.1122
C -0.8936 -1.8425 -0.9858
H -0.1106 0.5159 2.0852
C -2.3612 -1.7194 1.6666
H -3.1499 -1.4131 2.3511
C 0.3838 -1.1933 1.1037
O 1.0422 -2.2040 1.0227
C 0.2859 -1.9289 -1.9453
H 0.2190 2.7211 0.4763
H 3.1946 1.7824 -1.6779
H 2.5611 3.2938 -2.3282
H -1.7932 -1.5984 -1.5505
N -1.9351 -0.5514 0.9078
H -3.5302 -0.7594 -0.5015
H 1.6021 0.1214 -0.6073
H 2.2936 1.7791 -3.1931
C 2.3415 -0.4099 3.8912
C 0.7755 0.5720 -1.1722
H -2.7170 0.8212 -0.4653
C 1.1518 2.7862 -0.0786
H 3.0827 -0.4842 4.6459
C 1.0642 2.0474 -1.4103
H 1.1808 -2.2702 -1.4298
S 0.6202 -0.3362 -2.7313
C 1.4979 -0.3301 3.0371
H 0.2246 2.4481 -1.9847
H -1.0312 -2.8140 -0.5097
H -1.5379 -2.1202 2.2557
H 0.0659 -2.6279 -2.7500
O -0.4193 0.4895 -0.4128
H 1.9505 2.3685 0.5381